Isomers, computed (isolated molecules, 298.15 K)

C4H7NOS (±0.17 kcal/mol):

| isomer | relative enthalpy (kcal/mol) |
| --- | --- |
| C/C(S)=C\C(N)=O | 3.9 |
| C/C(S)=C/C(N)=O | 0.0 |

C6H9NO2 (±0.19 kcal/mol):

| isomer | relative enthalpy (kcal/mol) |
| --- | --- |
| N#C[C@H]1CCC[C@H]1OO | 0.8 |
| N#C[C@H]1CCC[C@@H]1OO | 0.0 |

C10H13NS (±0.5 kcal/mol):

| isomer | relative enthalpy (kcal/mol) |
| --- | --- |
| CC(C)/N=C/C=C/c1cccs1 | 13.2 |
| CN(/C=C/c1ccccc1)CS | 10.7 |
| CS/C=C(\C)c1ccc(N)cc1 | 0.0 |
| C(=N\Cc1cccs1)/C1CCC1 | 30.7 |
| NCCC(=S)Cc1ccccc1 | 5.8 |
| C(=N\CC1CCC1)/c1cccs1 | 26.4 |
| CSC/N=C/Cc1ccccc1 | 7.9 |
| CC(C)/C=C/C=N/c1cccs1 | 18.0 |
| CS/C(C)=C\c1ccc(N)cc1 | 1.0 |
| CSC/C=N/Cc1ccccc1 | 7.8 |
| SC/N=C/CCc1ccccc1 | 7.1 |
| C=C[C@H](N/C=C/C)c1cccs1 | 28.7 |